Calculated conformers (isolated molecules, atoms numbered as in the SMILES, hydrogens last, machine-learned potential, ±0.4 kJ/mol)

Fc1ccc([C@H](Br)Cc2cccs2)cc1

conformer,shape,energy above the lowest (kJ/mol)
1,C4-C5-C6-Br7 57°; C5-C6-C8-C9 -60°; C6-C8-C9-C10 98°,0.0
2,C4-C5-C6-Br7 -125°; C5-C6-C8-C9 -61°; C6-C8-C9-C10 92°,0.2
3,C4-C5-C6-Br7 56°; C5-C6-C8-C9 -62°; C6-C8-C9-C10 -81°,0.6
4,C4-C5-C6-Br7 -120°; C5-C6-C8-C9 -173°; C6-C8-C9-C10 -108°,4.8
5,C4-C5-C6-Br7 -134°; C5-C6-C8-C9 56°; C6-C8-C9-C10 81°,5.5

Fc1ccc(C[C@H](Br)C(F)F)cc1

conformer,shape,energy above the lowest (kJ/mol)
1,C4-C5-C6-C7 100°; C5-C6-C7-Br8 -70°; C6-C7-C9-F10 -67°,0.0
2,C4-C5-C6-C7 -89°; C5-C6-C7-Br8 68°; C6-C7-C9-F10 -172°,0.8
3,C4-C5-C6-C7 -103°; C5-C6-C7-Br8 -176°; C6-C7-C9-F10 60°,3.2
4,C4-C5-C6-C7 -79°; C5-C6-C7-Br8 -68°; C6-C7-C9-F10 61°,6.4
5,C4-C5-C6-C7 -110°; C5-C6-C7-Br8 -165°; C6-C7-C9-F10 -176°,9.3

Fc1ccc(C[C@H](Br)Cc2ccccc2)cc1

conformer,shape,energy above the lowest (kJ/mol)
1,C4-C5-C6-C7 -77°; C5-C6-C7-Br8 -66°; C6-C7-C9-C10 -67°; C7-C9-C10-C11 -74°,0.0
2,C4-C5-C6-C7 -78°; C5-C6-C7-Br8 -69°; C6-C7-C9-C10 -67°; C7-C9-C10-C11 -71°,0.0
3,C4-C5-C6-C7 -81°; C5-C6-C7-Br8 72°; C6-C7-C9-C10 -62°; C7-C9-C10-C11 -54°,2.6
4,C4-C5-C6-C7 -78°; C5-C6-C7-Br8 -68°; C6-C7-C9-C10 -174°; C7-C9-C10-C11 68°,4.1
5,C4-C5-C6-C7 -77°; C5-C6-C7-Br8 -65°; C6-C7-C9-C10 53°; C7-C9-C10-C11 -90°,4.5

Fc1ccc(C[C@H](Br)Oc2ccccc2)cc1

conformer,shape,energy above the lowest (kJ/mol)
1,C4-C5-C6-C7 -84°; C5-C6-C7-Br8 -172°; C6-C7-O9-C10 -160°; C7-O9-C10-C11 -10°,0.0
2,C4-C5-C6-C7 -85°; C5-C6-C7-Br8 -173°; C6-C7-O9-C10 -159°; C7-O9-C10-C11 168°,0.0
3,C4-C5-C6-C7 -87°; C5-C6-C7-Br8 -172°; C6-C7-O9-C10 -155°; C7-O9-C10-C11 -109°,2.5
4,C4-C5-C6-C7 -100°; C5-C6-C7-Br8 64°; C6-C7-O9-C10 -162°; C7-O9-C10-C11 176°,3.7
5,C4-C5-C6-C7 -96°; C5-C6-C7-Br8 66°; C6-C7-O9-C10 -164°; C7-O9-C10-C11 179°,3.8

N#C[C@H](Br)CC(=O)O

conformer,shape,energy above the lowest (kJ/mol)
1,C2-C3-C5-C6 -167°; C3-C5-C6-O7 24°; C5-C6-O8-H12 -177°,0.0
2,C2-C3-C5-C6 -69°; C3-C5-C6-O7 -16°; C5-C6-O8-H12 179°,1.5
3,C2-C3-C5-C6 -177°; C3-C5-C6-O7 -137°; C5-C6-O8-H12 180°,4.2
4,C2-C3-C5-C6 -62°; C3-C5-C6-O7 147°; C5-C6-O8-H12 -180°,6.0
5,C2-C3-C5-C6 60°; C3-C5-C6-O7 -10°; C5-C6-O8-H12 178°,9.1

N#C[C@H](Br)CO

conformer,shape,energy above the lowest (kJ/mol)
1,C2-C3-C5-O6 -176°; C3-C5-O6-H10 -67°,0.0
2,C2-C3-C5-O6 -62°; C3-C5-O6-H10 74°,0.4
3,C2-C3-C5-O6 58°; C3-C5-O6-H10 -67°,6.5
4,C2-C3-C5-O6 -171°; C3-C5-O6-H10 -168°,9.3